Bond dissociation enthalpy by substituent (calculated, isolated molecules, 298.15 K, from a machine-learned potential, ±0.02 eV)

substituent,molecule,product,bond dissociation enthalpy (eV)
acetamido,CC(=O)NC(C)CF,CC(=O)NC(C)[CH]F + [H],4.384
methyl,CC(C)CF,CC(C)[CH]F + [H],4.316
phenyl,CC(CF)c1ccccc1,CC([CH]F)c1ccccc1 + [H],4.324
carbamoyl,CC(CF)C(N)=O,CC([CH]F)C(N)=O + [H],4.327
ethynyl,C#CC(C)CF,C#CC(C)[CH]F + [H],4.375
formyl,CC(C=O)CF,CC([CH]F)C=O + [H],4.317
fluoro,CC(F)CF,CC(F)[CH]F + [H],4.326
nitroamino,CC(CF)N[N+](=O)[O-],CC([CH]F)N[N+](=O)[O-] + [H],4.369
methoxy,COC(C)CF,COC(C)[CH]F + [H],4.342
methoxycarbonyl,COC(=O)C(C)CF,COC(=O)C(C)[CH]F + [H],4.359
acetoxy,CC(=O)OC(C)CF,CC(=O)OC(C)[CH]F + [H],4.328
trifluoromethyl,CC(CF)C(F)(F)F,CC([CH]F)C(F)(F)F + [H],4.354
bromo,CC(Br)CF,CC(Br)[CH]F + [H],4.239
dimethylamino,CC(CF)N(C)C,CC([CH]F)N(C)C + [H],4.298
azido,CC(CF)N=[N+]=[N-],CC([CH]F)N=[N+]=[N-] + [H],4.359
ethyl,CCC(C)CF,CCC(C)[CH]F + [H],4.327
methylthio,CSC(C)CF,CSC(C)[CH]F + [H],4.282
vinyl,C=CC(C)CF,C=CC(C)[CH]F + [H],4.334
acetyl,CC(=O)C(C)CF,CC(=O)C(C)[CH]F + [H],4.332
chloro,CC(Cl)CF,CC(Cl)[CH]F + [H],4.311

substituent,molecule,product,bond dissociation enthalpy (eV)
methyl,CCC(=O)OCC(F)(F)F,[CH2]C + O=[C]OCC(F)(F)F,4.138
nitro,O=C(C[N+](=O)[O-])OCC(F)(F)F,O=[C]OCC(F)(F)F + [CH2][N+](=O)[O-],3.838
acetoxy,CC(=O)OCC(=O)OCC(F)(F)F,[CH2]OC(C)=O + O=[C]OCC(F)(F)F,3.998
chloro,O=C(CCl)OCC(F)(F)F,O=[C]OCC(F)(F)F + [CH2]Cl,3.847
aminomethyl,NCCC(=O)OCC(F)(F)F,[CH2]CN + O=[C]OCC(F)(F)F,4.210
H,CC(=O)OCC(F)(F)F,[CH3] + O=[C]OCC(F)(F)F,4.173
nitroamino,O=C(CN[N+](=O)[O-])OCC(F)(F)F,O=[C]OCC(F)(F)F + [CH2]N[N+](=O)[O-],3.800
ethynyl,C#CCC(=O)OCC(F)(F)F,C#C[CH2] + O=[C]OCC(F)(F)F,3.521
tert-butyl,CC(C)(C)CC(=O)OCC(F)(F)F,[CH2]C(C)(C)C + O=[C]OCC(F)(F)F,4.152
cyano,N#CCC(=O)OCC(F)(F)F,[CH2]C#N + O=[C]OCC(F)(F)F,3.614
fluoro,O=C(CF)OCC(F)(F)F,O=[C]OCC(F)(F)F + [CH2]F,3.985
methylthio,CSCC(=O)OCC(F)(F)F,[CH2]SC + O=[C]OCC(F)(F)F,3.743
4-aminophenyl,Nc1ccc(CC(=O)OCC(F)(F)F)cc1,[CH2]c1ccc(N)cc1 + O=[C]OCC(F)(F)F,3.556
hydroxymethyl,O=C(CCO)OCC(F)(F)F,O=[C]OCC(F)(F)F + [CH2]CO,4.226
isopropyl,CC(C)CC(=O)OCC(F)(F)F,[CH2]C(C)C + O=[C]OCC(F)(F)F,4.164
methylsulfinyl,CS(=O)CC(=O)OCC(F)(F)F,[CH2]S(C)=O + O=[C]OCC(F)(F)F,4.014
dimethylamino,CN(C)CC(=O)OCC(F)(F)F,[CH2]N(C)C + O=[C]OCC(F)(F)F,3.704
dimethoxyphosphoryl,COP(=O)(CC(=O)OCC(F)(F)F)OC,[CH2]P(=O)(OC)OC + O=[C]OCC(F)(F)F,4.082
trifluoromethyl,O=C(CC(F)(F)F)OCC(F)(F)F,O=[C]OCC(F)(F)F + [CH2]C(F)(F)F,4.051
carboxy,O=C(O)CC(=O)OCC(F)(F)F,[CH2]C(=O)O + O=[C]OCC(F)(F)F,3.831

substituent,molecule,product,bond dissociation enthalpy (eV)
dimethylamino,CC(=O)Nc1cc(N(C)C)n[nH]1,CC(=O)NC1=CC(N(C)C)=N[N]1 + [H],3.659
fluoro,CC(=O)Nc1cc(F)n[nH]1,CC(=O)NC1=CC(F)=N[N]1 + [H],4.180
acetyl,CC(=O)Nc1cc(C(C)=O)n[nH]1,CC(=O)NC1=CC(C(C)=O)=N[N]1 + [H],4.319
allyl,C=CCc1cc(NC(C)=O)[nH]n1,C=CCC1=N[N]C(NC(C)=O)=C1 + [H],4.195
hydroxy,CC(=O)Nc1cc(O)n[nH]1,CC(=O)NC1=CC(O)=N[N]1 + [H],3.999
vinyl,C=Cc1cc(NC(C)=O)[nH]n1,C=CC1=N[N]C(NC(C)=O)=C1 + [H],4.066
bromo,CC(=O)Nc1cc(Br)n[nH]1,CC(=O)NC1=CC(Br)=N[N]1 + [H],4.177
amino,CC(=O)Nc1cc(N)n[nH]1,CC(=O)NC1=CC(N)=N[N]1 + [H],3.788
H,CC(=O)Nc1ccn[nH]1,CC(=O)NC1=CC=N[N]1 + [H],4.241
formyl,CC(=O)Nc1cc(C=O)n[nH]1,CC(=O)NC1=CC(C=O)=N[N]1 + [H],4.334
ethyl,CCc1cc(NC(C)=O)[nH]n1,CCC1=N[N]C(NC(C)=O)=C1 + [H],4.155
mercapto,CC(=O)Nc1cc(S)n[nH]1,CC(=O)NC1=CC(S)=N[N]1 + [H],3.994
trifluoromethyl,CC(=O)Nc1cc(C(F)(F)F)n[nH]1,CC(=O)NC1=CC(C(F)(F)F)=N[N]1 + [H],4.305
phenyl,CC(=O)Nc1cc(-c2ccccc2)n[nH]1,CC(=O)NC1=CC(c2ccccc2)=N[N]1 + [H],4.055